Enthalpies of homolysis, calculated (isolated molecules, 298.15 K, some bonds left out, ±1.9 kJ/mol)

**O=C(Br)C=CCO**

{"bond": "C-Br", "radicals_formed": "O=[C]C=CCO + [Br]", "enthalpy_of_homolysis_kj_per_mol": 289.0}
{"bond": "C-C", "radicals_formed": "[CH]=CC(=O)Br + [CH2]O", "enthalpy_of_homolysis_kj_per_mol": 416.9}
{"bond": "C-O", "radicals_formed": "[CH2]C=CC(=O)Br + [OH]", "enthalpy_of_homolysis_kj_per_mol": 321.6}
{"bond": "C-H", "radicals_formed": "O=C(Br)[C]=CCO + [H]", "enthalpy_of_homolysis_kj_per_mol": 468.6}
{"bond": "C-H", "radicals_formed": "O=C(Br)C=[C]CO + [H]", "enthalpy_of_homolysis_kj_per_mol": 456.7}
{"bond": "C-H", "radicals_formed": "O=C(Br)C=C[CH]O + [H]", "enthalpy_of_homolysis_kj_per_mol": 296.2}
{"bond": "O-H", "radicals_formed": "[O]CC=CC(=O)Br + [H]", "enthalpy_of_homolysis_kj_per_mol": 444.0}

**CCOC(=O)CC(=O)O**

{"bond": "C-C", "radicals_formed": "[CH3] + [CH2]OC(=O)CC(=O)O", "enthalpy_of_homolysis_kj_per_mol": 382.8}
{"bond": "C-O", "radicals_formed": "[CH2]C + [O]C(=O)CC(=O)O", "enthalpy_of_homolysis_kj_per_mol": 384.7}
{"bond": "C-O", "radicals_formed": "CC[O] + O=[C]CC(=O)O", "enthalpy_of_homolysis_kj_per_mol": 423.8}
{"bond": "C-C", "radicals_formed": "CCO[C]=O + [CH2]C(=O)O", "enthalpy_of_homolysis_kj_per_mol": 365.2}
{"bond": "C-C", "radicals_formed": "[CH2]C(=O)OCC + O=[C]O", "enthalpy_of_homolysis_kj_per_mol": 363.6}
{"bond": "C-O", "radicals_formed": "CCOC(=O)C[C]=O + [OH]", "enthalpy_of_homolysis_kj_per_mol": 458.6}
{"bond": "C-H", "radicals_formed": "[CH2]COC(=O)CC(=O)O + [H]", "enthalpy_of_homolysis_kj_per_mol": 430.4}
{"bond": "C-H", "radicals_formed": "C[CH]OC(=O)CC(=O)O + [H]", "enthalpy_of_homolysis_kj_per_mol": 412.3}
{"bond": "C-H", "radicals_formed": "CCOC(=O)[CH]C(=O)O + [H]", "enthalpy_of_homolysis_kj_per_mol": 389.4}
{"bond": "O-H", "radicals_formed": "CCOC(=O)CC([O])=O + [H]", "enthalpy_of_homolysis_kj_per_mol": 464.3}

**[O-][O+]=CC1CC1**

{"bond": "C-H", "radicals_formed": "[O-][O+]=C[C]1CC1 + [H]", "enthalpy_of_homolysis_kj_per_mol": 324.1}
{"bond": "C-H", "radicals_formed": "[O-][O+]=CC1[CH]C1 + [H]", "enthalpy_of_homolysis_kj_per_mol": 453.1}

**CC(C)(O)CS(C)(=O)=O**

{"bond": "C-C", "radicals_formed": "[CH3] + C[C](O)CS(C)(=O)=O", "enthalpy_of_homolysis_kj_per_mol": 346.9}
{"bond": "C-O", "radicals_formed": "C[C](C)CS(C)(=O)=O + [OH]", "enthalpy_of_homolysis_kj_per_mol": 398.0}
{"bond": "C-C", "radicals_formed": "C[C](C)O + [CH2]S(C)(=O)=O", "enthalpy_of_homolysis_kj_per_mol": 376.3}
{"bond": "C-S", "radicals_formed": "[CH2]C(C)(C)O + C[S](=O)=O", "enthalpy_of_homolysis_kj_per_mol": 309.1}
{"bond": "C-S", "radicals_formed": "CC(C)(O)C[S](=O)=O + [CH3]", "enthalpy_of_homolysis_kj_per_mol": 299.4}
{"bond": "C-H", "radicals_formed": "[CH2]C(C)(O)CS(C)(=O)=O + [H]", "enthalpy_of_homolysis_kj_per_mol": 430.7}
{"bond": "O-H", "radicals_formed": "CC(C)([O])CS(C)(=O)=O + [H]", "enthalpy_of_homolysis_kj_per_mol": 455.5}
{"bond": "C-H", "radicals_formed": "CC(C)(O)[CH]S(C)(=O)=O + [H]", "enthalpy_of_homolysis_kj_per_mol": 419.4}
{"bond": "C-H", "radicals_formed": "[CH2]S(=O)(=O)CC(C)(C)O + [H]", "enthalpy_of_homolysis_kj_per_mol": 438.4}

**CCc1cocc1CC**

{"bond": "C-C", "radicals_formed": "[CH3] + [CH2]c1cocc1CC", "enthalpy_of_homolysis_kj_per_mol": 325.8}
{"bond": "C-C", "radicals_formed": "[CH2]C + CCc1[c]coc1", "enthalpy_of_homolysis_kj_per_mol": 455.6}
{"bond": "C-H", "radicals_formed": "[CH2]Cc1cocc1CC + [H]", "enthalpy_of_homolysis_kj_per_mol": 424.5}
{"bond": "C-H", "radicals_formed": "C[CH]c1cocc1CC + [H]", "enthalpy_of_homolysis_kj_per_mol": 366.3}
{"bond": "C-H", "radicals_formed": "CCc1[c]occ1CC + [H]", "enthalpy_of_homolysis_kj_per_mol": 498.7}

**C=C=CCC**

{"bond": "C-C", "radicals_formed": "[CH]=C=C + [CH2]C", "enthalpy_of_homolysis_kj_per_mol": 331.2}
{"bond": "C-C", "radicals_formed": "[CH2]C=C=C + [CH3]", "enthalpy_of_homolysis_kj_per_mol": 322.5}
{"bond": "C-H", "radicals_formed": "[CH]=C=CCC + [H]", "enthalpy_of_homolysis_kj_per_mol": 376.6}
{"bond": "C-H", "radicals_formed": "C=C=[C]CC + [H]", "enthalpy_of_homolysis_kj_per_mol": 368.8}
{"bond": "C-H", "radicals_formed": "C=C=C[CH]C + [H]", "enthalpy_of_homolysis_kj_per_mol": 360.6}
{"bond": "C-H", "radicals_formed": "[CH2]CC=C=C + [H]", "enthalpy_of_homolysis_kj_per_mol": 426.7}